Electron affinities of radicals (computed, gas phase, 298.15 K, machine-learned potential, ±0.4 kcal/mol)

radical,anion,electron affinity (kcal/mol)
O=C=NC[S],O=C=NC[S-],60.4